## Conformers, calculated (gas phase, atoms numbered as in the SMILES, hydrogens last, ±0.004 eV)

### CCOCC(=O)[C@@H]1CC[C@H](C(F)(F)F)[C@@H](Cl)CC[C@@H]1Br

| conformer | shape | ΔE (eV) |
| --- | --- | --- |
| 1 | C1-C2-O3-C4 -179°; C2-O3-C4-C5 172°; O3-C4-C5-O6 154°; C4-C5-C7-C8 -61°; C9-C10-C11-F12 -180° | 0.000 |
| 2 | C1-C2-O3-C4 -180°; C2-O3-C4-C5 -178°; O3-C4-C5-O6 -164°; C4-C5-C7-C8 -168°; C9-C10-C11-F12 -59° | 0.025 |
| 3 | C1-C2-O3-C4 -71°; C2-O3-C4-C5 -170°; O3-C4-C5-O6 -165°; C4-C5-C7-C8 -167°; C9-C10-C11-F12 179° | 0.083 |
| 4 | C1-C2-O3-C4 178°; C2-O3-C4-C5 76°; O3-C4-C5-O6 5°; C4-C5-C7-C8 -150°; C9-C10-C11-F12 62° | 0.096 |
| 5 | C1-C2-O3-C4 80°; C2-O3-C4-C5 76°; O3-C4-C5-O6 2°; C4-C5-C7-C8 -153°; C9-C10-C11-F12 62° | 0.143 |

### CSC[C@@H](C)OC(=O)C[C@@H]1CO1

| conformer | shape | ΔE (eV) |
| --- | --- | --- |
| 1 | C1-S2-C3-C4 -67°; S2-C3-C4-C5 -177°; C3-C4-O6-C7 105°; C4-O6-C7-O8 7°; O6-C7-C9-C10 103° | 0.000 |
| 2 | C1-S2-C3-C4 -75°; S2-C3-C4-C5 -49°; C3-C4-O6-C7 84°; C4-O6-C7-O8 2°; O6-C7-C9-C10 118° | 0.034 |
| 3 | C1-S2-C3-C4 79°; S2-C3-C4-C5 75°; C3-C4-O6-C7 81°; C4-O6-C7-O8 1°; O6-C7-C9-C10 -52° | 0.037 |
| 4 | C1-S2-C3-C4 79°; S2-C3-C4-C5 75°; C3-C4-O6-C7 80°; C4-O6-C7-O8 0°; O6-C7-C9-C10 40° | 0.054 |
| 5 | C1-S2-C3-C4 73°; S2-C3-C4-C5 69°; C3-C4-O6-C7 150°; C4-O6-C7-O8 4°; O6-C7-C9-C10 104° | 0.056 |

### C/C(=C/N(C)C)[C@@H]1CO1

| conformer | shape | ΔE (eV) |
| --- | --- | --- |
| 1 | C2-C3-N4-C5 161°; C1-C2-C7-C8 6° | 0.000 |
| 2 | C2-C3-N4-C5 173°; C1-C2-C7-C8 126° | 0.049 |
| 3 | C2-C3-N4-C5 2°; C1-C2-C7-C8 -63° | 0.086 |
| 4 | C2-C3-N4-C5 165°; C1-C2-C7-C8 -58° | 0.101 |

### C/C(=C\N(C)C)[C@@H]1CO1

| conformer | shape | ΔE (eV) |
| --- | --- | --- |
| 1 | C2-C3-N4-C5 -165°; C1-C2-C7-C8 -111° | 0.000 |
| 2 | C2-C3-N4-C5 -67°; C1-C2-C7-C8 146° | 0.036 |
| 3 | C2-C3-N4-C5 -4°; C1-C2-C7-C8 136° | 0.075 |

### CC(=O)Nc1c[nH]c2cc(S)ccc12

| conformer | shape | ΔE (eV) |
| --- | --- | --- |
| 1 | C1-C2-N4-C5 179°; C2-N4-C5-C6 0°; C9-C10-S11-H22 143° | 0.000 |
| 2 | C1-C2-N4-C5 179°; C2-N4-C5-C6 1°; C9-C10-S11-H22 4° | 0.006 |
| 3 | C1-C2-N4-C5 180°; C2-N4-C5-C6 -130°; C9-C10-S11-H22 145° | 0.131 |
| 4 | C1-C2-N4-C5 -178°; C2-N4-C5-C6 -133°; C9-C10-S11-H22 -10° | 0.144 |
| 5 | C1-C2-N4-C5 0°; C2-N4-C5-C6 0°; C9-C10-S11-H22 146° | 0.185 |

### C#CC/C=C/C=C/[N+](=O)[O-]

| conformer | shape | ΔE (eV) |
| --- | --- | --- |
| 1 | C2-C3-C4-C5 0°; C4-C5-C6-C7 180°; C6-C7-N8-O9 -180° | 0.000 |
| 2 | C2-C3-C4-C5 -123°; C4-C5-C6-C7 -180°; C6-C7-N8-O9 2° | 0.043 |
| 3 | C2-C3-C4-C5 1°; C4-C5-C6-C7 33°; C6-C7-N8-O9 -1° | 0.138 |
| 4 | C2-C3-C4-C5 124°; C4-C5-C6-C7 34°; C6-C7-N8-O9 1° | 0.174 |
| 5 | C2-C3-C4-C5 124°; C4-C5-C6-C7 -33°; C6-C7-N8-O9 180° | 0.177 |